Conformers, computed (gas phase, atoms numbered as in the SMILES, hydrogens last, machine-learned potential, ±0.1 kcal/mol):

CS[C@@H]1CC[C@@H](Cc2ccccc2)CC1:

conformer: shape | relative energy (kcal/mol)
- 1: C1-S2-C3-C4 -172°; C5-C6-C7-C8 -176°; C6-C7-C8-C9 70°; S2 on C3 equatorial; C7 on C6 equatorial | 0.00
- 2: C1-S2-C3-C4 -66°; C5-C6-C7-C8 -176°; C6-C7-C8-C9 -105°; S2 on C3 equatorial; C7 on C6 equatorial | 0.00
- 3: C1-S2-C3-C4 59°; C5-C6-C7-C8 -174°; C6-C7-C8-C9 73°; S2 on C3 equatorial; C7 on C6 equatorial | 0.55
- 4: C1-S2-C3-C4 -68°; C5-C6-C7-C8 62°; C6-C7-C8-C9 89°; S2 on C3 equatorial; C7 on C6 equatorial | 0.62

C1CC[C@]23CC[C@H]2SC[C@H]3C1:

- 1: C5 on C4 axial; C7 on C4 equatorial; C9 on C10 equatorial | 0.00
- 2: differs in other angles | 5.80

C1CC[C@]23CC[C@H]2SC[C@@H]3C1:

- 1: C5 on C4 equatorial; C7 on C4 axial; C9 on C10 equatorial | 0.00
- 2: C5 on C4 axial; C7 on C4 equatorial; C9 on C10 axial | 1.67
- 3: differs in other angles | 4.64
- 4: differs in other angles | 5.75

C1CC[C@]23CC[C@@H]2SC[C@H]3C1:

- 1: C5 on C4 axial; C7 on C4 equatorial; C9 on C10 equatorial | 0.00
- 2: differs in other angles | 1.23